Vibrations of C=C/C=C\[C@H](C=O)C(C)(C)C, C10H16O (calculated, isolated molecules, harmonic):

Harmonic vibrations (cm^-1): 47, 66, 80, 135, 143, 198, 229, 234, 270, 282, 296, 307, 344, 354, 398, 401, 437, 498, 612, 647, 726, 767, 824, 876, 921, 927, 951, 953, 964, 975, 988, 999, 1030, 1046, 1064, 1104, 1180, 1208, 1254, 1261, 1276, 1316, 1323, 1349, 1401, 1402, 1407, 1423, 1432, 1477, 1486, 1493, 1495, 1510, 1517, 1525, 1640, 1700, 1772, 2930, 3024, 3027, 3035, 3050, 3097, 3101, 3105, 3109, 3119, 3120, 3147, 3150, 3173, 3188, 3244
Zero-point energy: 619.4 kJ/mol
Entropy at 298.15 K (vibrations below 60 cm^-1 counted as 60): 463.2 J/(mol K)
Rotational constants (GHz): 1.526, 0.727, 0.591